Geometry (calculated, gas phase, Å, at the energy minimum)

19
C8H8BrNS
N 1.068 -0.272 -1.628
C -0.535 2.387 0.415
H -1.558 2.225 0.071
C 0.447 0.248 -0.562
H -1.941 -0.006 1.499
C 0.473 1.756 -0.523
C -0.167 -0.537 0.428
C 1.102 -1.594 -1.766
S -0.367 1.706 2.074
C -0.135 -1.918 0.223
H -0.631 -0.582 2.509
H -0.373 3.460 0.493
H 1.619 -1.974 -2.637
H 1.480 2.066 -0.236
Br -0.983 -3.091 1.439
C -0.858 0.032 1.640
H 0.539 -3.539 -1.021
C 0.507 -2.471 -0.871
H 0.314 2.102 -1.545
SMILES: Brc1ccnc2c1CSCC2

53
C20H29BrN2S
H 1.216 2.260 1.448
H 1.624 -1.889 -1.159
H -0.917 -2.742 2.258
C 3.307 1.175 0.323
H 0.055 3.346 -0.277
C 2.803 0.544 -2.070
C -0.277 -3.513 0.328
H 0.720 -3.795 0.679
H 1.936 2.232 -1.098
C 1.247 0.513 0.163
H -1.382 3.479 1.780
C 1.998 0.842 -3.322
H -3.465 -0.311 3.859
H -0.793 -1.475 -2.897
H 3.819 0.914 -2.236
H 3.342 2.089 0.910
H -0.053 1.093 1.731
H -2.295 3.574 0.283
H 0.909 -1.480 1.578
N 0.007 -1.230 1.191
H 2.897 -0.532 -1.924
C -3.393 0.095 2.861
H -3.227 1.411 -0.681
N -4.008 -0.034 0.547
H -0.739 -0.165 -0.414
C -2.530 1.737 1.316
H 2.089 1.898 -3.581
H -0.787 1.903 -0.771
H 0.865 -1.715 -3.392
H -0.902 -4.407 0.361
C -0.456 2.461 0.107
H 4.321 0.913 0.024
H -1.262 -2.774 -1.390
C -3.261 1.047 0.340
C 2.481 0.071 0.998
Br -1.707 2.014 4.056
H 2.357 0.260 -4.172
H 0.175 -3.692 -1.789
C 0.235 -1.182 -2.677
C 0.561 -1.645 -1.238
S 0.234 0.564 -3.120
H 2.376 0.104 2.083
C -0.832 -2.416 1.220
H -1.835 -2.139 0.882
C -4.063 -0.494 1.801
H 2.840 -0.918 0.702
C -0.228 -2.962 -1.084
C 0.499 1.607 0.945
C -2.620 1.220 2.604
C 0.219 -0.621 -0.135
C 2.264 1.228 -0.820
C -1.688 2.911 0.902
H -4.672 -1.373 1.966
SMILES: Brc1ccncc1CCC[C@]12CC[C@H]1CCSC[C@@H]1CCCN[C@H]12

53
C20H29BrN2S
N -2.322 -1.276 -1.168
H -3.496 1.672 0.918
C 2.806 0.153 2.942
N 4.090 -1.180 4.512
C 0.363 0.988 -3.434
Br 0.626 1.846 3.715
C 0.044 -0.363 -2.819
C -3.246 0.852 0.242
H -0.924 -0.711 -3.184
H -0.492 2.257 -1.316
C 1.173 0.184 -0.555
H 0.960 1.255 -0.543
C 2.032 0.613 4.004
C -1.752 0.919 -0.124
H -1.987 2.956 -0.735
C -3.387 -1.598 -0.213
H 0.532 -0.105 1.491
H -3.144 -2.541 0.281
H 2.360 1.602 1.446
H -0.285 -2.708 -1.672
H -0.594 2.826 -4.070
H -2.991 -0.681 1.723
H 0.983 0.841 -4.323
H 3.493 0.356 0.946
H 4.459 -1.129 2.493
C 1.034 -1.534 -2.962
H 2.071 -1.198 -2.945
C -1.542 2.045 -1.140
H -4.647 -0.508 1.181
C 0.561 -2.031 -1.582
H 1.689 0.542 6.128
H -3.842 1.002 -0.664
H -4.302 -1.760 -0.783
H -2.705 -0.710 -1.915
C -0.864 1.789 -3.874
C -1.266 -0.507 -0.512
C 1.426 -0.255 0.883
H -1.197 1.220 0.774
C 3.822 -0.746 3.282
H 2.103 0.071 -1.121
H 0.893 -2.195 -3.816
C 2.576 0.534 1.512
C 3.322 -0.713 5.497
H 1.660 -1.320 0.926
H 3.546 -1.069 6.494
H -1.263 1.374 -4.801
H -1.090 -1.029 0.436
S -2.302 1.746 -2.767
C 2.282 0.186 5.299
C -3.611 -0.497 0.842
C 0.061 -0.593 -1.268
H 0.972 1.583 -2.751
H 1.308 -2.456 -0.912
SMILES: Brc1ccncc1CCC[C@]12CC[C@@H]1CCSC[C@H]1CCCN[C@H]12

29
C14H10BrN3O
H 0.983 -3.798 0.830
C -0.336 -2.185 1.301
H 3.254 -3.441 -0.155
H -4.865 0.940 -2.065
H -1.125 -2.824 1.670
C -1.969 1.759 0.153
N -4.084 0.868 -0.182
C 0.437 0.059 0.841
C 1.671 -0.473 0.348
C -0.543 -0.786 1.306
C -0.885 2.004 1.169
H -2.896 2.132 -3.072
H 4.978 -1.835 -0.977
C -1.863 2.151 -1.187
O 0.349 1.412 0.809
C 3.740 -0.112 -0.553
H -0.668 3.069 1.232
N 2.613 0.395 -0.106
C -2.912 1.859 -2.028
Br -0.362 3.074 -1.830
H -1.486 -0.401 1.663
H -1.239 1.653 2.139
C -4.005 1.205 -1.465
C 1.854 -1.877 0.352
N -3.059 1.145 0.616
C 3.081 -2.372 -0.142
C 0.829 -2.728 0.836
C 4.027 -1.494 -0.594
H 4.476 0.599 -0.907
SMILES: Brc1ccnnc1COc1cccc2cccnc12

8
C3H2BrNS
H -1.941 0.182 1.223
S 0.432 0.487 1.766
H -1.195 -0.412 -1.272
Br 1.807 -0.422 -2.115
C 0.865 -0.077 -0.529
C -0.941 0.148 0.823
C -0.549 -0.155 -0.451
N 1.522 0.248 0.554
SMILES: Brc1ccsn1

9
C3H3BrN2
N 1.167 0.300 0.417
H 0.472 -1.488 1.355
N 0.732 1.197 -0.482
C -0.805 -0.413 -0.137
H 2.073 0.423 0.825
Br -2.378 -1.405 -0.264
C -0.477 0.767 -0.827
C 0.280 -0.690 0.661
H -1.065 1.307 -1.547
SMILES: Brc1cn[nH]c1